**Conformers, calculated (isolated molecules, atoms numbered as in the SMILES, hydrogens last, machine-learned potential, ±0.1 kcal/mol)**

CC(=O)Nc1ccc2c(C(C)(C)C)nnnc2c1:

conformer	shape	relative energy (kcal/mol)
1	C1-C2-N4-C5 -177°; C2-N4-C5-C6 -2°; C8-C9-C10-C11 -180°	0.00
2	C1-C2-N4-C5 -177°; C2-N4-C5-C6 179°; C8-C9-C10-C11 180°	0.91
3	C1-C2-N4-C5 177°; C2-N4-C5-C6 -178°; C8-C9-C10-C11 60°	0.92
4	C1-C2-N4-C5 1°; C2-N4-C5-C6 -152°; C8-C9-C10-C11 -61°	3.18

C[Si](C)(C)NN[C@H]1CCNC[C@H]1NOC(=O)Oc1c[nH]cn1:

conformer	shape	relative energy (kcal/mol)
1	C1-Si2-N5-N6 -57°; Si2-N5-N6-C7 -142°; N5-N6-C7-C8 66°; C11-C12-N13-O14 -79°; C12-N13-O14-C15 -84°; N6 on C7 equatorial; N13 on C12 axial	0.00
2	C1-Si2-N5-N6 66°; Si2-N5-N6-C7 -144°; N5-N6-C7-C8 76°; C11-C12-N13-O14 -169°; C12-N13-O14-C15 87°; N6 on C7 axial; N13 on C12 equatorial	0.83
3	C1-Si2-N5-N6 65°; Si2-N5-N6-C7 -145°; N5-N6-C7-C8 76°; C11-C12-N13-O14 -63°; C12-N13-O14-C15 -92°; N6 on C7 axial; N13 on C12 equatorial; hydrogen bond N13-H···O16 2.09 Å	2.52
4	C1-Si2-N5-N6 64°; Si2-N5-N6-C7 -152°; N5-N6-C7-C8 62°; C11-C12-N13-O14 163°; C12-N13-O14-C15 86°; N6 on C7 axial; N13 on C12 equatorial	4.22
5	C1-Si2-N5-N6 -175°; Si2-N5-N6-C7 160°; N5-N6-C7-C8 175°; C11-C12-N13-O14 -61°; C12-N13-O14-C15 -88°	6.59

C[Si](C)(C)NN[C@H]1CCNC[C@@H]1NOC(=O)Oc1c[nH]cn1:

conformer	shape	relative energy (kcal/mol)
1	C1-Si2-N5-N6 175°; Si2-N5-N6-C7 139°; N5-N6-C7-C8 62°; C11-C12-N13-O14 75°; C12-N13-O14-C15 85°; N6 on C7 equatorial; N13 on C12 equatorial	0.00
2	C1-Si2-N5-N6 57°; Si2-N5-N6-C7 139°; N5-N6-C7-C8 64°; C11-C12-N13-O14 71°; C12-N13-O14-C15 85°; N6 on C7 equatorial; N13 on C12 equatorial	0.57
3	C1-Si2-N5-N6 57°; Si2-N5-N6-C7 139°; N5-N6-C7-C8 -74°; C11-C12-N13-O14 -61°; C12-N13-O14-C15 107°; N6 on C7 equatorial; N13 on C12 equatorial; hydrogen bond N13-H···O16 2.04 Å	1.20
4	C1-Si2-N5-N6 -64°; Si2-N5-N6-C7 138°; N5-N6-C7-C8 -71°; C11-C12-N13-O14 68°; C12-N13-O14-C15 87°	3.21
5	C1-Si2-N5-N6 69°; Si2-N5-N6-C7 102°; N5-N6-C7-C8 75°; C11-C12-N13-O14 174°; C12-N13-O14-C15 -87°	5.20

N#Cc1ccc(/C=C/C=N/C=O)cc1:

conformer	shape	relative energy (kcal/mol)
1	C5-C6-C7-C8 173°; C7-C8-C9-N10 -180°; C9-N10-C11-O12 44°	0.00
2	C5-C6-C7-C8 177°; C7-C8-C9-N10 1°; C9-N10-C11-O12 -179°	3.19

N#Cc1ccc(/C=C\C=N\C=O)cc1:

conformer	shape	relative energy (kcal/mol)
1	C5-C6-C7-C8 -142°; C7-C8-C9-N10 -173°; C9-N10-C11-O12 -46°	0.00
2	C5-C6-C7-C8 -43°; C7-C8-C9-N10 174°; C9-N10-C11-O12 -44°	0.54
3	C5-C6-C7-C8 -41°; C7-C8-C9-N10 -28°; C9-N10-C11-O12 -50°	4.11
4	C5-C6-C7-C8 39°; C7-C8-C9-N10 24°; C9-N10-C11-O12 49°	4.13
5	C5-C6-C7-C8 39°; C7-C8-C9-N10 6°; C9-N10-C11-O12 -44°	4.89

COCCC(=O)C[C@H](O)C1CC1:

conformer	shape	relative energy (kcal/mol)
1	C1-O2-C3-C4 -178°; O2-C3-C4-C5 -180°; C3-C4-C5-O6 -3°; C4-C5-C7-C8 164°; C5-C7-C8-O9 63°; hydrogen bond O9-H···O6 2.08 Å	0.00
2	C1-O2-C3-C4 67°; O2-C3-C4-C5 44°; C3-C4-C5-O6 -118°; C4-C5-C7-C8 -176°; C5-C7-C8-O9 -61°; hydrogen bond O9-H···O6 2.09 Å	0.12
3	C1-O2-C3-C4 67°; O2-C3-C4-C5 48°; C3-C4-C5-O6 -127°; C4-C5-C7-C8 159°; C5-C7-C8-O9 63°; hydrogen bond O9-H···O6 2.05 Å	1.04
4	C1-O2-C3-C4 179°; O2-C3-C4-C5 78°; C3-C4-C5-O6 125°; C4-C5-C7-C8 -71°; C5-C7-C8-O9 64°; hydrogen bond O9-H···O2 1.92 Å	1.08
5	C1-O2-C3-C4 179°; O2-C3-C4-C5 78°; C3-C4-C5-O6 139°; C4-C5-C7-C8 -80°; C5-C7-C8-O9 58°; hydrogen bond O9-H···O2 1.92 Å	1.17